**Bond strengths, calculated (gas phase, 298.15 K, from a machine-learned potential, ±0.03 eV)**

**C=Cc1cccc2cc([N+](=O)[O-])[nH]c12**

bond	radicals formed	bond dissociation enthalpy (eV)
C-C	vinyl radical ([CH]=C) + O=[N+]([O-])c1cc2ccc[c]c2[nH]1	5.102
C-H	[CH]=Cc1cccc2cc([N+](=O)[O-])[nH]c12 + hydrogen atom ([H])	4.715
C-H	C=[C]c1cccc2cc([N+](=O)[O-])[nH]c12 + hydrogen atom ([H])	4.390
C-H	C=Cc1[c]ccc2cc([N+](=O)[O-])[nH]c12 + hydrogen atom ([H])	4.915
C-H	C=Cc1c[c]cc2cc([N+](=O)[O-])[nH]c12 + hydrogen atom ([H])	4.919
C-H	C=Cc1cc[c]c2cc([N+](=O)[O-])[nH]c12 + hydrogen atom ([H])	4.944
C-H	C=Cc1cccc2[c]c([N+](=O)[O-])[nH]c12 + hydrogen atom ([H])	5.289
N-H	C=Cc1cccc2c1[N]C([N+](=O)[O-])=C2 + hydrogen atom ([H])	4.050
C-N	C=Cc1cccc2c[c][nH]c12 + O=[N+][O-]	3.437

**CC(=O)Nc1cc2cccc(C(=O)O)c2[nH]1**

bond	radicals formed	bond dissociation enthalpy (eV)
C-C	methyl radical ([CH3]) + O=[C]Nc1cc2cccc(C(=O)O)c2[nH]1	3.908
C-N	acetyl radical (C[C]=O) + [NH]c1cc2cccc(C(=O)O)c2[nH]1	3.264
C-N	CC([NH])=O + O=C(O)c1cccc2c[c][nH]c12	5.108
C-C	CC(=O)Nc1cc2ccc[c]c2[nH]1 + O=[C]O	4.811
C-O	CC(=O)Nc1cc2cccc([C]=O)c2[nH]1 + hydroxyl radical ([OH])	4.757
C-H	[CH2]C(=O)Nc1cc2cccc(C(=O)O)c2[nH]1 + hydrogen atom ([H])	4.270
N-H	CC(=O)[N]c1cc2cccc(C(=O)O)c2[nH]1 + hydrogen atom ([H])	3.722
C-H	CC(=O)Nc1[c]c2cccc(C(=O)O)c2[nH]1 + hydrogen atom ([H])	5.234
C-H	CC(=O)Nc1cc2[c]ccc(C(=O)O)c2[nH]1 + hydrogen atom ([H])	4.896
C-H	CC(=O)Nc1cc2c[c]cc(C(=O)O)c2[nH]1 + hydrogen atom ([H])	4.911
C-H	CC(=O)Nc1cc2cc[c]c(C(=O)O)c2[nH]1 + hydrogen atom ([H])	4.954
O-H	CC(=O)Nc1cc2cccc(C([O])=O)c2[nH]1 + hydrogen atom ([H])	4.792
N-H	CC(=O)NC1=Cc2cccc(C(=O)O)c2[N]1 + hydrogen atom ([H])	4.090

**CC(=O)Nc1cc2cccc(C(C)(C)C)c2[nH]1**

bond	radicals formed	bond dissociation enthalpy (eV)
C-C	methyl radical ([CH3]) + CC(C)(C)c1cccc2cc(N[C]=O)[nH]c12	3.932
C-N	acetyl radical (C[C]=O) + CC(C)(C)c1cccc2cc([NH])[nH]c12	3.295
C-N	CC([NH])=O + CC(C)(C)c1cccc2c[c][nH]c12	5.196
C-C	CC(=O)Nc1cc2ccc[c]c2[nH]1 + tert-butyl radical (C[C](C)C)	4.297
C-C	C[C](C)c1cccc2cc(NC(C)=O)[nH]c12 + methyl radical ([CH3])	3.283
C-H	[CH2]C(=O)Nc1cc2cccc(C(C)(C)C)c2[nH]1 + hydrogen atom ([H])	4.222
N-H	CC(=O)[N]c1cc2cccc(C(C)(C)C)c2[nH]1 + hydrogen atom ([H])	3.619
C-H	CC(=O)Nc1[c]c2cccc(C(C)(C)C)c2[nH]1 + hydrogen atom ([H])	5.222
C-H	CC(=O)Nc1cc2[c]ccc(C(C)(C)C)c2[nH]1 + hydrogen atom ([H])	4.910
C-H	CC(=O)Nc1cc2c[c]cc(C(C)(C)C)c2[nH]1 + hydrogen atom ([H])	4.886
C-H	CC(=O)Nc1cc2cc[c]c(C(C)(C)C)c2[nH]1 + hydrogen atom ([H])	4.830
C-H	[CH2]C(C)(C)c1cccc2cc(NC(C)=O)[nH]c12 + hydrogen atom ([H])	4.370
N-H	CC(=O)NC1=Cc2cccc(C(C)(C)C)c2[N]1 + hydrogen atom ([H])	3.766

**CC(=O)Nc1cc2cccc(C(F)(F)F)c2[nH]1**

bond	radicals formed	bond dissociation enthalpy (eV)
C-C	methyl radical ([CH3]) + O=[C]Nc1cc2cccc(C(F)(F)F)c2[nH]1	3.940
C-N	acetyl radical (C[C]=O) + [NH]c1cc2cccc(C(F)(F)F)c2[nH]1	3.307
C-N	CC([NH])=O + FC(F)(F)c1cccc2c[c][nH]c12	5.145
C-C	CC(=O)Nc1cc2ccc[c]c2[nH]1 + F[C](F)F	4.846
C-F	CC(=O)Nc1cc2cccc([C](F)F)c2[nH]1 + fluorine atom ([F])	5.150
C-H	[CH2]C(=O)Nc1cc2cccc(C(F)(F)F)c2[nH]1 + hydrogen atom ([H])	4.210
N-H	CC(=O)[N]c1cc2cccc(C(F)(F)F)c2[nH]1 + hydrogen atom ([H])	3.700
C-H	CC(=O)Nc1[c]c2cccc(C(F)(F)F)c2[nH]1 + hydrogen atom ([H])	5.213
C-H	CC(=O)Nc1cc2[c]ccc(C(F)(F)F)c2[nH]1 + hydrogen atom ([H])	4.912
C-H	CC(=O)Nc1cc2c[c]cc(C(F)(F)F)c2[nH]1 + hydrogen atom ([H])	4.896
C-H	CC(=O)Nc1cc2cc[c]c(C(F)(F)F)c2[nH]1 + hydrogen atom ([H])	4.954
N-H	CC(=O)NC1=Cc2cccc(C(F)(F)F)c2[N]1 + hydrogen atom ([H])	3.951